## Reaction enthalpies from bond strengths, computed (isolated molecules, 298.15 K, bond dissociation enthalpies in kJ/mol, machine-learned potential, ±1.9 kJ/mol)

NC(N)C(=O)O + CCl → CC(N)C(=O)O + NCl
Broken: C-N in NC(N)C(=O)O 292.5, C-Cl in CCl 349.7
Formed: C-C in CC(N)C(=O)O 295.3, N-Cl in NCl 256.4
ΔH = 642.2 - 551.7 = 90.5 kJ/mol

NNC(F)C(=O)O + N → NNN + O=C(O)CF
Broken: N-C in NNC(F)C(=O)O 284.4, N-H in N 448.6
Formed: N-N in NNN 215.0, C-H in O=C(O)CF 390.2
ΔH = 733.0 - 605.2 = 127.8 kJ/mol